Electron affinities of radicals (computed, isolated molecules, 298.15 K, ±2 kJ/mol):

| radical | anion | electron affinity (kJ/mol) |
| --- | --- | --- |
| [S]c1cccnn1 | [S-]c1cccnn1 | 279.2 |
| [S]c1ccc(S)nn1 | [S-]c1ccc(S)nn1 | 283.1 |
| [C]#Cc1cc(C#C)on1 | [C-]#Cc1cc(C#C)on1 | 359.2 |
| [C]#Cc1cc(C#C)no1 | [C-]#Cc1cc(C#C)no1 | 372.1 |
| [C]#Cc1cc(C#N)on1 | [C-]#Cc1cc(C#N)on1 | 391.3 |